Relaxed molecules, calculated positions (Å). Atoms in the order of the SMILES, hydrogens last

CC(O)(O)C#N

{"atoms": ["C", "C", "O", "O", "C", "N", "H", "H", "H", "H", "H"],
 "positions": [[0.22, -0.64, -1.016], [-0.1, 0.14, 0.24], [-0.559, -0.783, 1.186], [-1.036, 1.16, 0.021], [1.111, 0.836, 0.749], [2.071, 1.334, 1.158], [0.57, 0.036, -1.79], [-0.688, -1.142, -1.348], [0.979, -1.389, -0.811], [-0.763, -0.303, 1.995], [-1.807, 0.753, -0.386]]}

C=C[C@@H](N/C=C/CN)[N+](=O)[O-]

{"atoms": ["C", "C", "C", "N", "C", "C", "C", "N", "N", "O", "O", "H", "H", "H", "H", "H", "H", "H", "H", "H", "H", "H"],
 "positions": [[-3.488, -0.867, 0.36], [-2.645, -0.132, 1.078], [-1.218, 0.116, 0.693], [-0.921, -0.175, -0.644], [0.403, -0.078, -1.089], [1.493, 0.115, -0.341], [2.873, 0.093, -0.928], [3.723, -1.016, -0.486], [-0.952, 1.612, 1.034], [-0.623, 1.851, 2.185], [-1.125, 2.429, 0.153], [-4.504, -1.019, 0.697], [-3.186, -1.341, -0.561], [-2.951, 0.315, 2.015], [-0.534, -0.397, 1.366], [-1.599, 0.189, -1.295], [0.501, -0.21, -2.16], [1.421, 0.271, 0.73], [2.801, 0.051, -2.016], [3.397, 1.017, -0.684], [3.907, -0.936, 0.506], [3.229, -1.891, -0.612]]}

C=C[C@@H](OC(=O)Cc1ccco1)[C@@H]1CO1

{"atoms": ["C", "C", "C", "O", "C", "O", "C", "C", "C", "C", "C", "O", "C", "C", "O", "H", "H", "H", "H", "H", "H", "H", "H", "H", "H", "H", "H"],
 "positions": [[-0.6, 2.057, 1.341], [-0.278, 2.401, 0.097], [0.125, 1.448, -0.983], [0.022, 0.112, -0.472], [0.878, -0.795, -0.965], [1.691, -0.575, -1.824], [0.676, -2.145, -0.308], [0.329, -2.075, 1.134], [1.081, -2.046, 2.262], [0.164, -1.912, 3.354], [-1.072, -1.873, 2.8], [-0.992, -1.973, 1.445], [-0.769, 1.583, -2.188], [-0.222, 1.469, -3.537], [-0.522, 2.751, -2.966], [-0.883, 2.811, 2.061], [-0.586, 1.026, 1.666], [-0.298, 3.438, -0.215], [1.153, 1.634, -1.297], [1.592, -2.71, -0.456], [-0.122, -2.653, -0.852], [2.154, -2.11, 2.31], [0.394, -1.858, 4.403], [-2.062, -1.793, 3.207], [-1.817, 1.362, -2.015], [0.832, 1.251, -3.65], [-0.872, 1.177, -4.35]]}